Vibrations (calculated, gas phase, harmonic)

OCC[C@@H]1CC[C@H]1c1ccccc1, C12H16O

Frequencies (harmonic, cm-1): 37, 60, 76, 122, 154, 179, 208, 270, 327, 357, 377, 385, 412, 506, 524, 581, 627, 641, 713, 748, 769, 806, 853, 861, 908, 923, 929, 955, 964, 982, 990, 1007, 1018, 1046, 1052, 1083, 1091, 1102, 1134, 1149, 1173, 1192, 1200, 1222, 1237, 1239, 1253, 1262, 1283, 1293, 1318, 1349, 1353, 1388, 1403, 1407, 1421, 1480, 1487, 1489, 1510, 1512, 1533, 1629, 1651, 3015, 3020, 3033, 3050, 3058, 3065, 3073, 3097, 3117, 3130, 3169, 3170, 3187, 3196, 3208, 3807
Zero-point energy: 6.919 eV
Entropy at 298.15 K (vibrations below 60 cm^-1 counted as 60): 453.9 J/(mol K)
Rotational constants (GHz): 1.170, 0.613, 0.492

OCC[C@@H]1CC[C@H]1c1ccco1, C10H14O2

Frequencies (harmonic, cm-1): 32, 58, 96, 107, 164, 191, 216, 298, 330, 394, 408, 491, 534, 582, 606, 648, 727, 744, 800, 820, 852, 878, 883, 900, 913, 952, 959, 983, 989, 1024, 1046, 1090, 1102, 1120, 1126, 1140, 1172, 1198, 1218, 1226, 1251, 1255, 1260, 1271, 1280, 1306, 1342, 1373, 1406, 1411, 1425, 1435, 1473, 1487, 1508, 1510, 1556, 1642, 3003, 3014, 3034, 3054, 3060, 3068, 3070, 3089, 3119, 3134, 3261, 3272, 3295, 3808
Zero-point energy: 6.106 eV
Entropy at 298.15 K (vibrations below 60 cm^-1 counted as 60): 438.3 J/(mol K)
Rotational constants (GHz): 1.258, 0.805, 0.526

mercaptocyclobutane, SC1CCC1, C4H8S

Frequencies (harmonic, cm-1): 161, 223, 292, 361, 521, 710, 786, 857, 918, 930, 933, 950, 1040, 1046, 1150, 1195, 1244, 1250, 1254, 1270, 1281, 1323, 1483, 1491, 1516, 2694, 3064, 3065, 3074, 3078, 3125, 3130, 3142
Zero-point energy: 3.010 eV
Entropy at 298.15 K (vibrations below 60 cm^-1 counted as 60): 313.2 J/(mol K)
Rotational constants (GHz): 9.943, 2.500, 2.195